Electron affinities of radicals, computed (gas phase, 298.15 K, from a machine-learned potential, ±2 kJ/mol):

| radical | anion | electron affinity (kJ/mol) |
| --- | --- | --- |
| COC(=O)[C](C)Cl | COC(=O)[C-](C)Cl | 163 |
| COC(=O)[CH]OCCN | COC(=O)[CH-]OCCN | 148 |
| COC(=O)COCC[NH] | COC(=O)COCC[NH-] | 106 |